## Tautomeric equilibria, computed (gas phase, 298.15 K, from a machine-learned potential, ±1.6 kJ/mol)

tautomer A          tautomer B          ΔH (A to B) (kJ/mol)  ΔG (A to B) (kJ/mol)
O=[N+]([O-])CN=CCS  [O-][N+](O)=CN=CCS  35.9                  37.1
C#CCCCCCC=O         C#CCCCCC=CO         31.1                  36.6